Computed proton affinities (gas phase, 298.15 K, from a machine-learned potential, ±0.5 kcal/mol):

**N#Cc1ccncc1N**

ion formed,atom,proton affinity (kcal/mol)
N#Cc1cc[nH+]cc1N,N,217.1
N#Cc1ccncc1[NH3+],N,194.2
[NH+]#Cc1ccncc1N,N,189.5

**C#CCNC(=O)C(N)C(C)(C)C**

ion formed,atom,proton affinity (kcal/mol)
C#CCNC(=O)C([NH3+])C(C)(C)C,N,225.3
C#CCNC(=[OH+])C(N)C(C)(C)C,O,222.8